## Calculated isomers (gas phase, 298.15 K)

### C6H10O5S (±0.9 kJ/mol)

| isomer | enthalpy above the lowest of these (kJ/mol) |
| --- | --- |
| COC(=O)CC(=O)[C@H](O)[S@](C)=O | 1 |
| COC(=O)CC(=O)[C@H](O)[S@@](C)=O | 0 |

### C14H16N2O (±1.1 kJ/mol)

| isomer | enthalpy above the lowest of these (kJ/mol) |
| --- | --- |
| C=CO[C@H](/C=C\N(C)C)c1ccc(C#N)cc1 | 21 |
| C=CO[C@H](/C=C/N(C)C)c1ccc(C#N)cc1 | 0 |

### C4H9F3O3Si (±2 kJ/mol)

| isomer | enthalpy above the lowest of these (kJ/mol) |
| --- | --- |
| COC[SiH2]OCOC(F)(F)F | 0 |
| FC(F)(F)OCOCOC[SiH3] | 129 |